**Bond lengths and angles of CO/C=N/C(=O)C[C@H]1CO1 (computed, gas phase, atoms numbered as in the SMILES, hydrogens last)**

| bond | length (Å) |
| --- | --- |
| C1-O2 | 1.434 |
| O2-C3 | 1.320 |
| C3=N4 | 1.274 |
| N4-C5 | 1.413 |
| C5=O6 | 1.211 |
| C5-C7 | 1.506 |
| C7-C8 | 1.498 |
| C8-C9 | 1.457 |
| C9-O10 | 1.433 |
| O10-C8 | 1.429 |

| angle | value (degrees) |
| --- | --- |
| C1-O2-C3 | 115.6 |
| O2-C3-N4 | 123.4 |
| C3-N4-C5 | 114.5 |
| N4-C5-O6 | 124.0 |
| N4-C5-C7 | 112.7 |
| O6-C5-C7 | 123.2 |
| C5-C7-C8 | 112.7 |
| C7-C8-C9 | 121.2 |
| C7-C8-O10 | 115.2 |
| C9-C8-O10 | 59.5 |
| C8-C9-O10 | 59.3 |
| C9-O10-C8 | 61.2 |